# Conformers (computed, gas phase, atoms numbered as in the SMILES, hydrogens last, from a machine-learned potential, ±0.4 kJ/mol)

## C#CCc1ccc(CC#N)s1

conformer	shape	energy above the lowest (kJ/mol)
1	C2-C3-C4-C5 1°; C6-C7-C8-C9 117°	0.00
2	C2-C3-C4-C5 -127°; C6-C7-C8-C9 -121°	1.95
3	C2-C3-C4-C5 124°; C6-C7-C8-C9 -123°	2.64

## C#CCC/C=C/[Si](C)(C)C

conformer	shape	energy above the lowest (kJ/mol)
1	C2-C3-C4-C5 62°; C3-C4-C5-C6 120°; C5-C6-Si7-C8 119°	0.00
2	C2-C3-C4-C5 179°; C3-C4-C5-C6 118°; C5-C6-Si7-C8 178°	5.51
3	C2-C3-C4-C5 -180°; C3-C4-C5-C6 0°; C5-C6-Si7-C8 180°	5.78
4	C2-C3-C4-C5 65°; C3-C4-C5-C6 -117°; C5-C6-Si7-C8 58°	6.33

## C#CCC/C=C\[Si](C)(C)C

conformer	shape	energy above the lowest (kJ/mol)
1	C2-C3-C4-C5 178°; C3-C4-C5-C6 110°; C5-C6-Si7-C8 -176°	0.00
2	C2-C3-C4-C5 -62°; C3-C4-C5-C6 -116°; C5-C6-Si7-C8 177°	1.23
3	C2-C3-C4-C5 -66°; C3-C4-C5-C6 126°; C5-C6-Si7-C8 59°	1.61